Enthalpies of homolysis (calculated, isolated molecules, 298.15 K, ±0.02 eV):

**CC(CCCO)C(F)(F)F**

| bond | radicals formed | enthalpy of homolysis (eV) |
| --- | --- | --- |
| C-C | [CH2]CC(C)C(F)(F)F + [CH2]O | 3.730 |
| C-C | [CH2]C(C)C(F)(F)F + [CH2]CO | 3.895 |
| C-C | C[CH]C(F)(F)F + [CH2]CCO | 3.897 |
| C-C | [CH3] + OCCC[CH]C(F)(F)F | 3.935 |
| C-O | [CH2]CCC(C)C(F)(F)F + [OH] | 4.070 |
| C-H | CC(CC[CH]O)C(F)(F)F + [H] | 4.098 |
| C-H | C[C](CCCO)C(F)(F)F + [H] | 4.255 |
| C-H | CC([CH]CCO)C(F)(F)F + [H] | 4.306 |
| C-H | CC(C[CH]CO)C(F)(F)F + [H] | 4.316 |
| C-C | C[CH]CCCO + F[C](F)F | 4.331 |
| C-H | [CH2]C(CCCO)C(F)(F)F + [H] | 4.437 |
| O-H | CC(CCC[O])C(F)(F)F + [H] | 4.547 |
| C-F | CC(CCCO)[C](F)F + [F] | 5.543 |

**CC(CCCO)C1CC1**

| bond | radicals formed | enthalpy of homolysis (eV) |
| --- | --- | --- |
| C-C | [CH2]CC(C)C1CC1 + [CH2]O | 3.714 |
| C-C | C[CH]C1CC1 + [CH2]CCO | 3.722 |
| C-C | [CH3] + OCCC[CH]C1CC1 | 3.754 |
| C-C | [CH2]C(C)C1CC1 + [CH2]CO | 3.853 |
| C-O | [CH2]CCC(C)C1CC1 + [OH] | 4.073 |
| C-H | CC(CC[CH]O)C1CC1 + [H] | 4.119 |
| C-H | C[C](CCCO)C1CC1 + [H] | 4.152 |
| C-C | C[CH]CCCO + [CH]1CC1 | 4.200 |
| C-H | CC(C[CH]CO)C1CC1 + [H] | 4.272 |
| C-H | CC([CH]CCO)C1CC1 + [H] | 4.293 |
| C-H | [CH2]C(CCCO)C1CC1 + [H] | 4.412 |
| O-H | CC(CCC[O])C1CC1 + [H] | 4.522 |
| C-H | CC(CCCO)[C]1CC1 + [H] | 4.609 |
| C-H | CC(CCCO)C1[CH]C1 + [H] | 4.706 |